Computed positions (Å) and forces (eV/Å, ±0.009), a distorted molecule. Atoms in the order of the SMILES, hydrogens last

## CP(C)/C=C/c1ccc(N)cc1

Energy above the relaxed shape: 1.184 eV

atom  x (Å)   y (Å)   z (Å)   Fx (eV/Å)  Fy (eV/Å)  Fz (eV/Å)
C1    -3.599  -0.661  -2.014  1.747      2.443      -0.351
P2    -2.792  0.978   -1.447  0.229      -0.232     -1.031
C3    -2.308  1.568   -3.178  2.156      -1.018     0.855
C4    -1.141  0.394   -0.892  -2.094     0.576      0.754
C5    -0.768  0.644   0.378   0.728      -0.559     -1.462
C6    0.472   0.143   0.919   2.161      0.766      2.571
C7    0.756   0.376   2.338   -0.798     -1.035     -2.780
C8    1.910   -0.074  2.954   0.421      0.042      -0.531
C9    2.942   -0.665  2.268   -2.311     -0.115     -3.684
N10   4.052   -1.204  2.885   -1.532     0.411      1.784
C11   2.659   -0.818  0.814   4.302      -2.124     1.854
C12   1.558   -0.422  0.164   -2.402     0.972      2.089
H13   -2.877  -1.136  -2.631  0.559      -0.788     -0.426
H14   -3.813  -1.176  -1.150  -0.535     -1.453     1.733
H15   -4.464  -0.472  -2.587  -1.055     0.355      -0.506
H16   -1.655  2.473   -3.095  -0.806     -0.630     -0.139
H17   -3.217  1.747   -3.698  -0.511     0.298      -0.713
H18   -1.667  0.753   -3.687  -1.146     1.177      0.590
H19   -0.624  -0.284  -1.511  0.797      -0.639     -0.677
H20   -1.366  1.298   0.964   -0.430     0.311      0.605
H21   -0.053  0.788   2.895   -0.282     0.371      0.535
H22   2.103   -0.006  3.976   -0.375     0.497      1.753
H23   4.294   -0.671  3.714   -0.154     -0.278     0.028
H24   4.806   -1.166  2.303   2.476      -0.239     -1.863
H25   3.441   -1.438  0.250   -1.046     1.177      0.647
H26   1.460   -0.579  -0.858  -0.100     -0.284     -1.637

Bond to hydrogen, length, relaxed length, force on H away from its neighbour:
C1–H13 1.062 1.092 0.980
C1–H14 1.028 1.089 2.295
C1–H15 1.055 1.089 1.204
C3–H16 1.119 1.089 -0.990
C3–H17 1.062 1.090 0.836
C3–H18 1.155 1.091 -1.726
C4–H19 1.054 1.090 1.200
C5–H20 1.062 1.086 0.767
C7–H21 1.065 1.082 0.637
C8–H22 1.042 1.082 1.682
N10–H23 1.015 1.006 -0.160
N10–H24 0.953 1.005 3.086
C11–H25 1.146 1.083 -1.669
C12–H26 1.039 1.081 1.663